Geometry (calculated, isolated molecules, Å, at the energy minimum)

C=C/C=N\OC(=O)CCC=C, C8H11NO2

Rotational constants (GHz): 3.282, 0.410, 0.392

22
C8H11NO2
H -0.1562 0.1915 -1.4218
C -0.0085 3.2552 3.8010
C 1.2905 -2.1160 -3.5274
H 0.3861 1.2328 3.3401
C -0.6595 -0.6629 -0.9713
H -0.3947 4.2059 3.4581
H 1.5290 -2.4904 -1.4814
H 0.6312 -1.8324 -4.3380
C -0.5147 2.2657 1.6456
O 0.3528 -1.9556 0.7874
H -1.1656 -1.7283 -2.7538
C 0.0006 2.1824 3.0024
H -0.9122 3.2120 1.2979
C -0.0752 -0.9094 0.3929
O -0.0349 0.1412 1.2760
H -0.9797 -2.7528 -1.3312
C -0.5596 -1.8978 -1.8630
H 0.3701 3.2064 4.8107
H 2.3189 -2.3328 -3.7771
C 0.8489 -2.2004 -2.2733
N -0.5706 1.3401 0.7605
H -1.6967 -0.3544 -0.8343

C=C/C=N/OC(=O)CS, C5H7NO2S

Rotational constants (GHz): 2.341, 0.695, 0.560

16
C5H7NO2S
N 0.1601 0.0810 -0.1260
H -2.2412 3.2029 -0.3282
H -1.1378 1.2337 1.7626
O 0.7333 -0.3167 -1.3493
H 2.6060 -2.7003 0.0175
O 2.1238 -1.7543 -2.2504
C 1.5782 -1.3938 -1.2501
S 0.3367 -3.1147 0.5029
C -0.5901 1.0986 -0.3275
C 1.7441 -2.0449 0.0963
C -2.0922 2.7502 0.6424
H -0.7013 1.5175 -1.3240
C -1.2923 1.6897 0.7940
H -2.6106 3.1863 1.4823
H -0.5124 -2.1177 0.7718
H 1.8959 -1.3175 0.8857

C=C/C=N\OC(=O)CS(C)(=O)=O, C6H9NO4S

Rotational constants (GHz): 1.387, 0.515, 0.430

21
C6H9NO4S
C 0.7391 -1.1828 -2.7413
N 0.9085 1.6008 1.6852
H 0.0710 1.6308 -2.6205
H 0.5354 -2.2385 -2.9061
H 0.9502 -0.6840 -3.6825
H -1.4803 -1.7526 3.6444
C 0.5601 0.7772 2.6018
C -0.4688 -0.2502 2.5632
H -0.1994 -0.8073 4.5831
O -1.7491 -0.5037 -3.0896
C 0.6667 1.2599 -0.5919
S -0.7477 -0.5193 -2.0680
O 0.0162 1.4635 0.5645
C -0.3356 1.1857 -1.7162
O -1.0050 -1.1623 -0.8119
H 1.5480 -1.0457 -2.0297
H -0.9886 -0.4226 1.6321
H 1.1498 0.8864 3.5058
O 1.8470 1.0972 -0.7238
H -1.2870 1.6431 -1.4544
C -0.7307 -0.9759 3.6557

C=C/C=N/OC(=O)C[S@](C)=O, C6H9NO3S

Rotational constants (GHz): 2.105, 0.421, 0.387

20
C6H9NO3S
C 0.8109 -0.4023 2.0851
H -2.2864 1.7813 -1.7275
C 2.2556 -1.3656 3.7890
C 1.1099 -1.3926 3.1012
C -0.9329 0.0278 -3.5000
O 1.1492 0.9690 -2.1864
H -0.9511 -0.8078 -2.8051
H 1.5258 0.3861 1.8655
H 2.4745 -2.1039 4.5449
C -1.2890 1.6299 -1.3208
H -0.3269 -0.2062 -4.3716
S -0.1411 1.4414 -2.7312
N -0.3020 -0.4810 1.4586
H -0.9460 2.5162 -0.7938
O -0.3783 0.6183 0.5640
H 2.9985 -0.6010 3.6062
H -1.9413 0.3007 -3.8059
H 0.3613 -2.1534 3.2735
O -1.9175 -0.5747 -0.6128
C -1.2731 0.4178 -0.4331

C=C/C=N\OC(=O)CSC, C6H9NO2S

Rotational constants (GHz): 2.244, 0.554, 0.502

19
C6H9NO2S
H 3.0268 0.6903 0.5268
C 0.9746 1.1085 0.3383
C -1.2260 -0.5154 -1.7423
S 1.8612 -1.2772 1.2743
H 3.0094 -0.0387 2.9950
O -0.1750 0.8448 -0.3539
C -3.5948 -0.2097 -2.1595
H 1.8796 -1.2525 3.6259
O 0.9707 2.0654 1.0609
H -3.5853 -1.0493 -2.8419
H 1.2612 0.2935 3.0111
H 2.2428 -0.2187 -0.7996
H -1.2080 -1.3581 -2.4234
C 2.0194 -0.4742 2.8796
H -4.5350 0.2985 -2.0082
N -0.0836 -0.2709 -1.2157
C 2.1324 0.1607 0.2095
C -2.4826 0.1832 -1.5291
H -2.4879 1.0199 -0.8479

C=C/C=N/OC(=O)C[N+](=O)[O-], C5H6N2O4

Rotational constants (GHz): 1.647, 0.709, 0.544

17
C5H6N2O4
N 0.2991 -0.2100 -0.1779
O 1.5973 0.2661 0.1219
C -1.1359 -0.6505 -1.9868
O 2.8895 0.7407 1.8414
O -0.3187 2.0013 1.7715
H -2.3131 -0.9904 -3.7042
C 1.8156 0.3892 1.4564
H 0.9181 0.1454 -2.1084
H -1.8852 -0.9697 -1.2756
C 0.6868 0.0090 2.3913
C -1.3674 -0.6601 -3.3034
N -0.5113 0.8798 2.2095
H -0.6129 -0.3322 -4.0054
C 0.1301 -0.1998 -1.4453
H 0.3578 -1.0139 2.2536
O -1.5831 0.4190 2.5549
H 1.0334 0.1762 3.4064